Conformers of COC(=O)[C@@H]1[C@@H](C#Cc2occc2O)CO[C@H]1B(O)O, computed (isolated molecules, atoms numbered as in the SMILES, hydrogens last, ±0.1 kcal/mol)

conformer: shape, ΔE (kcal/mol)
1: C1-O2-C3-O4 -1°; O2-C3-C5-C6 85°; C12-C13-O14-H28 177°; O16-C17-B18-O19 179°; C17-B18-O19-H32 -179°; hydrogen bond O14-H···O4 1.98 Å; hydrogen bond O20-H···O16 2.17 Å, 0.00
2: C1-O2-C3-O4 1°; O2-C3-C5-C6 -101°; C12-C13-O14-H28 179°; O16-C17-B18-O19 177°; C17-B18-O19-H32 -179°; hydrogen bond O20-H···O16 2.17 Å, 0.41
3: C1-O2-C3-O4 1°; O2-C3-C5-C6 112°; C12-C13-O14-H28 178°; O16-C17-B18-O19 6°; C17-B18-O19-H32 -2°; hydrogen bond O14-H···O4 2.01 Å; hydrogen bond O19-H···O16 2.18 Å, 1.70
4: C1-O2-C3-O4 0°; O2-C3-C5-C6 26°; C12-C13-O14-H28 179°; O16-C17-B18-O19 53°; C17-B18-O19-H32 179°, 10.07